Conformers, computed (gas phase, atoms numbered as in the SMILES, hydrogens last, from a machine-learned potential, ±0.4 kJ/mol):

FC(F)(F)Oc1cc(OC(F)(F)F)[nH]n1

| conformer | shape | relative energy (kJ/mol) |
| --- | --- | --- |
| 1 | F1-C2-O5-C6 -61°; C2-O5-C6-C7 179°; C7-C8-O9-C10 1°; C8-O9-C10-F11 -61° | 0.0 |
| 2 | F1-C2-O5-C6 -61°; C2-O5-C6-C7 0°; C7-C8-O9-C10 0°; C8-O9-C10-F11 -61° | 0.3 |
| 3 | F1-C2-O5-C6 180°; C2-O5-C6-C7 -180°; C7-C8-O9-C10 180°; C8-O9-C10-F11 -60° | 7.7 |
| 4 | F1-C2-O5-C6 -60°; C2-O5-C6-C7 0°; C7-C8-O9-C10 -179°; C8-O9-C10-F11 -180° | 7.9 |

FC(F)(F)Oc1cc([SiH3])n[nH]1

| conformer | shape | relative energy (kJ/mol) |
| --- | --- | --- |
| 1 | F1-C2-O5-C6 61°; C2-O5-C6-C7 0° | 0.0 |
| 2 | F1-C2-O5-C6 180°; C2-O5-C6-C7 180° | 7.9 |

FC(F)(F)c1cc(-c2ccco2)n[nH]1

| conformer | shape | relative energy (kJ/mol) |
| --- | --- | --- |
| 1 | F1-C2-C5-C6 -60°; C6-C7-C8-C9 -180° | 0.0 |
| 2 | F1-C2-C5-C6 180°; C6-C7-C8-C9 0° | 6.4 |

FC(F)(F)c1cc(C2CCC2)n[nH]1

| conformer | shape | relative energy (kJ/mol) |
| --- | --- | --- |
| 1 | F1-C2-C5-C6 -179°; C6-C7-C8-C9 -53° | 0.0 |
| 2 | F1-C2-C5-C6 180°; C6-C7-C8-C9 -128° | 0.3 |
| 3 | F1-C2-C5-C6 30°; C6-C7-C8-C9 -139° | 0.3 |
| 4 | F1-C2-C5-C6 -59°; C6-C7-C8-C9 -72° | 4.6 |
| 5 | F1-C2-C5-C6 61°; C6-C7-C8-C9 80° | 5.8 |

FC(F)(F)c1cc(S)n[nH]1

| conformer | shape | relative energy (kJ/mol) |
| --- | --- | --- |
| 1 | F1-C2-C5-C6 -61°; C6-C7-S8-H12 180° | 0.0 |
| 2 | F1-C2-C5-C6 -59°; C6-C7-S8-H12 2° | 3.2 |

FC(F)c1cc(Oc2ccccc2)[nH]n1

| conformer | shape | relative energy (kJ/mol) |
| --- | --- | --- |
| 1 | F1-C2-C4-C5 -58°; C5-C6-O7-C8 -18°; C6-O7-C8-C9 129° | 0.0 |
| 2 | F1-C2-C4-C5 -54°; C5-C6-O7-C8 -18°; C6-O7-C8-C9 -57° | 0.1 |
| 3 | F1-C2-C4-C5 59°; C5-C6-O7-C8 0°; C6-O7-C8-C9 84° | 0.7 |
| 4 | F1-C2-C4-C5 58°; C5-C6-O7-C8 180°; C6-O7-C8-C9 92° | 6.9 |